(CdO)2 clusters (±0.05 eV), calculated:

| isomer | shape | neighbours per atom | relative energy (eV) |
| --- | --- | --- | --- |
| A | flat | 2.0 | 0.0 |
| B | flat | 1.5 | 0.1 |
| C | straight | 1.5 | 0.3 |
| D | flat | 1.5 | 0.7 |
| E | flat | 2.0 | 0.8 |
| F | flat | 2.0 | 1.0 |
| G | flat | 1.5 | 1.1 |

Isomer A (Å):
Cd (0.29, 2.54, 0.72); O (2.36, 2.80, 0.92); O (-0.10, 1.45, 2.46); Cd (1.97, 1.71, 2.66)

Neighbours:
Cd: 2 with 2 O
O: 2 with 2 Cd

Isomer B (Å):
atom,x,y,z
Cd,-1.493,3.767,1.801
O,-2.923,5.133,1.750
O,-0.138,2.375,1.912
Cd,1.562,2.516,0.823

Neighbours:
Cd: 1 with 2 O, 1 with 1 O
O: 1 with 1 Cd, 1 with 2 Cd

Isomer C (Å):
Cd -0.006 0.001 0.277
O -0.022 -0.012 2.256
Cd -0.005 -0.022 4.173
O 0.007 -0.032 6.150

Neighbours:
Cd: 1 with 1 O, 1 with 2 O
O: 1 with 2 Cd, 1 with 1 Cd

(KI)6 clusters (±0.5 kcal/mol):

isomer: A, B, C, D, E
shape: compact, compact, compact, round, long
neighbours per atom: 3.3, 3.0, 3.5, 3.5, 3.0
relative energy (kcal/mol): 0, 7, 14, 16, 17

Isomer A (Å):
K (0.46, -0.23, 2.29); I (-0.10, 3.03, 3.06); K (-2.77, 2.83, 1.08); K (-0.59, 0.41, -2.21); I (-0.03, -2.86, -2.96); I (-1.24, 3.71, -1.75); I (-2.54, -0.46, 0.54); K (-1.58, -3.60, -0.11); I (2.41, 0.63, -0.46); K (2.63, -2.67, -0.96); I (1.10, -3.54, 1.86); K (1.45, 3.78, 0.21)

Neighbours:
I: 4 with 3 K, 2 with 4 K
K: 4 with 3 I, 2 with 4 I

Isomer B (Å):
I -1.821 -3.269 -0.939
K 1.550 -3.099 -0.894
K -1.580 -2.306 2.244
I 1.786 -2.483 2.375
K -1.600 -0.752 -3.117
I 1.767 -0.828 -3.326
I -1.768 0.826 3.372
I -1.796 2.493 -2.370
K -1.574 3.068 0.910
K 1.597 0.764 3.122
K 1.571 2.313 -2.219
I 1.793 3.298 0.961

Neighbours:
I: 6 with 3 K
K: 6 with 3 I

Isomer C (Å):
K (1.73, 3.20, 1.03); I (1.31, -0.09, 1.22); K (3.02, 4.94, 4.42); I (2.83, 6.48, 1.31); K (-1.21, 0.22, 3.28); I (-0.04, 3.36, 4.01); I (4.86, 2.68, 2.48); K (2.83, 0.54, 4.34); I (3.52, 2.83, 6.94); K (5.79, 5.28, 0.80); I (0.14, -0.85, 6.08); K (0.32, 2.23, 7.24)

Neighbours:
I: 4 with 3 K, 1 with 5 K, 1 with 4 K
K: 2 with 4 I, 2 with 3 I, 1 with 5 I, 1 with 2 I

(MgCl2)3 clusters (±0.5 kcal/mol):

{"isomer": "A", "shape": "long", "neighbours per atom": "2.2", "relative energy (kcal/mol)": "0"}
{"isomer": "B", "shape": "compact", "neighbours per atom": "2.7", "relative energy (kcal/mol)": "5"}
{"isomer": "C", "shape": "flattened", "neighbours per atom": "2.2", "relative energy (kcal/mol)": "17"}
{"isomer": "D", "shape": "long", "neighbours per atom": "2.4", "relative energy (kcal/mol)": "18"}

Isomer A (Å):
Cl -2.469 1.878 4.330
Cl -1.412 -0.891 1.445
Cl 0.665 1.808 1.640
Mg 2.303 -1.371 -2.016
Cl 2.384 -1.570 0.310
Mg 0.524 -0.145 0.352
Cl 3.508 -2.203 -3.615
Mg -1.266 1.058 2.723
Cl 0.449 0.050 -1.983

Neighbours:
Cl: 4 with 2 Mg, 2 with 1 Mg
Mg: 2 with 3 Cl, 1 with 4 Cl

Isomer B (Å):
9
Mg3Cl6
Cl      1.645     -2.272      1.124
Mg      0.474     -0.597      0.392
Cl     -1.844     -0.557     -0.366
Cl     -0.813      3.831     -0.921
Mg     -1.185      1.609     -0.590
Cl      1.049      0.968     -1.469
Mg      1.328      3.023     -0.080
Cl      3.160      4.133      0.279
Cl      0.085      1.584      1.543

Neighbours:
Cl: 2 with 1 Mg, 2 with 2 Mg, 2 with 3 Mg
Mg: 3 with 4 Cl

Isomer C (Å):
atom,x,y,z
Cl,-2.088,3.050,0.788
Cl,-2.000,-0.942,1.207
Cl,1.208,1.075,1.948
Mg,2.164,0.592,-0.083
Cl,-1.386,-3.289,-2.208
Mg,-1.285,-1.592,-0.876
Cl,4.102,0.205,-0.954
Mg,-0.983,1.193,1.054
Cl,0.055,0.379,-1.229

Neighbours:
Cl: 3 with 1 Mg, 2 with 2 Mg, 1 with 3 Mg
Mg: 2 with 3 Cl, 1 with 4 Cl

(SiC)3 clusters (machine-learned potential, ±0.5 kcal/mol):

isomer  shape    neighbours per atom  relative energy (kcal/mol)
A       compact  3.3                  0
B       compact  3.7                  7
C       flat     2.3                  8
D       compact  3.0                  14
E       flat     3.0                  16
F       compact  3.0                  17
G       long     2.7                  17

Isomer A (Å):
atom,x,y,z
Si,1.303,1.200,-0.764
C,-0.372,-0.491,0.870
C,0.158,-0.265,-0.780
Si,-1.339,-1.328,-0.491
Si,-1.148,1.170,-0.141
C,0.581,0.421,0.772

Neighbours:
C: 2 with 2 C and 2 Si, 1 with 2 C and 3 Si
Si: 2 with 2 C, 1 with 3 C

Isomer B (Å):
C (-0.27, 1.23, -0.24); C (-0.38, 0.20, 0.74); Si (-1.09, -0.20, -1.21); Si (0.35, -1.43, 0.84); C (0.69, -0.17, -0.66); Si (1.51, 1.09, 0.45)

Neighbours:
C: 2 with 2 C and 3 Si, 1 with 2 C and 2 Si
Si: 2 with 3 C, 1 with 2 C

Isomer C (Å):
atom,x,y,z
Si,-0.440,1.680,-1.442
Si,-0.437,-1.950,3.334
C,-0.358,-0.859,2.049
Si,0.750,1.679,0.627
C,-0.282,-0.002,1.054
C,-0.590,0.512,-0.157

Neighbours:
C: 1 with 1 C and 1 Si, 1 with 2 C and 1 Si, 1 with 1 C and 2 Si
Si: 1 with 1 C and 1 Si, 1 with 1 C, 1 with 2 C and 1 Si

(ZnO)5 clusters (±0.5 kcal/mol):

| isomer | shape | neighbours per atom | relative energy (kcal/mol) |
| --- | --- | --- | --- |
| A | flat | 2.0 | 0 |
| B | flat | 2.0 | 70 |
| C | compact | 2.2 | 79 |
| D | flat | 2.2 | 81 |
| E | flat | 2.2 | 84 |
| F | flattened | 2.4 | 87 |

Isomer A (Å):
O 2.657 -0.952 0.095
O 1.041 -1.735 3.123
Zn -0.761 1.799 -0.685
O -2.146 2.093 0.363
Zn 1.909 -1.395 1.628
Zn 1.721 0.225 -0.823
Zn -0.468 -0.837 3.273
Zn -2.114 1.141 1.846
O -1.941 0.128 3.277
O 0.678 1.400 -1.620

Neighbours:
O: 5 with 2 Zn
Zn: 5 with 2 O

Isomer B (Å):
10
Zn5O5
Zn      1.538      0.757     -1.839
Zn     -0.652      1.239     -0.070
Zn     -2.149      0.465      2.726
O       0.344      1.972     -1.321
O      -2.805      0.857      4.224
Zn     -0.384     -1.520      0.911
Zn      1.795     -1.883     -0.901
O       2.495     -0.721     -2.041
O      -1.342      0.008      1.061
O       0.797     -2.689      0.334

Neighbours:
O: 3 with 2 Zn, 1 with 1 Zn, 1 with 3 Zn
Zn: 5 with 2 O

Isomer C (Å):
Zn 1.429 -1.059 -0.479
Zn 0.111 1.679 -0.023
Zn 0.596 0.174 2.221
O -2.502 -1.840 -0.243
O 1.031 -0.551 3.813
O 1.546 0.412 0.529
O 0.775 -2.464 -1.340
Zn -2.016 -0.409 0.687
O -1.029 0.892 1.413
Zn -0.958 -2.391 -0.938

Neighbours:
O: 2 with 2 Zn, 2 with 3 Zn, 1 with 1 Zn
Zn: 4 with 2 O, 1 with 3 O

Mg2SiO4 clusters (±0.05 eV):

isomer,shape,neighbours per atom,relative energy (eV)
A,flat,2.0,0.0
B,compact,2.6,0.5
C,compact,2.3,0.6
D,compact,2.9,1.0
E,flat,2.3,2.2
F,compact,2.3,2.3
G,flat,2.0,2.4
H,flattened,2.6,2.9

Isomer A (Å):
7
Mg2SiO4
O       0.021      0.209     -1.109
O      -2.477      1.051     -0.275
O      -0.386      0.584      1.471
O       2.618     -0.395      0.733
Mg      1.757     -0.288     -0.849
Si     -1.044      0.642      0.010
Mg      1.324      0.106      1.888

Neighbours:
Mg: 2 with 2 O
O: 2 with 1 Mg and 1 Si, 1 with 1 Si, 1 with 2 Mg
Si: 1 with 3 O

Isomer B (Å):
Mg 0.456 0.264 0.060
O -2.461 2.122 -0.138
Si -1.428 1.350 -1.027
O -0.198 0.490 1.758
Mg -1.949 0.701 1.256
O 0.060 1.665 -1.396
O -1.499 -0.194 -0.609

Neighbours:
Mg: 2 with 3 O
O: 2 with 1 Mg and 1 Si, 1 with 2 Mg, 1 with 2 Mg and 1 Si
Si: 1 with 3 O

Isomer C (Å):
O (0.58, -0.27, -0.14); Si (-0.61, 0.49, 0.58); O (-0.90, 0.26, 2.10); Mg (-2.49, -0.76, 1.27); O (-2.00, 0.65, -0.15); Mg (-0.21, -2.01, -0.06); O (-1.82, -2.36, 0.67)

Neighbours:
Mg: 1 with 3 O, 1 with 2 O
O: 3 with 1 Mg and 1 Si, 1 with 2 Mg
Si: 1 with 3 O